Conformers, calculated (gas phase, atoms numbered as in the SMILES, hydrogens last, from a machine-learned potential, ±0.1 kcal/mol)

CC(C)COC(=O)[C@@H](N)F:

conformer	shape	ΔE (kcal/mol)
1	C1-C2-C4-O5 62°; C2-C4-O5-C6 -177°; C4-O5-C6-O7 -2°; O5-C6-C8-N9 150°; C6-C8-N9-H21 174°	0.00
2	C1-C2-C4-O5 58°; C2-C4-O5-C6 84°; C4-O5-C6-O7 -1°; O5-C6-C8-N9 147°; C6-C8-N9-H21 49°	0.06
3	C1-C2-C4-O5 -61°; C2-C4-O5-C6 -103°; C4-O5-C6-O7 -4°; O5-C6-C8-N9 151°; C6-C8-N9-H21 174°	0.33
4	C1-C2-C4-O5 61°; C2-C4-O5-C6 102°; C4-O5-C6-O7 3°; O5-C6-C8-N9 -52°; C6-C8-N9-H21 -178°	0.97

CC(C)COC(=O)[C@@H](N)O:

conformer	shape	ΔE (kcal/mol)
1	C1-C2-C4-O5 58°; C2-C4-O5-C6 82°; C4-O5-C6-O7 4°; O5-C6-C8-N9 86°; C6-C8-N9-H21 66°; hydrogen bond O10-H···O7 2.17 Å	0.00
2	C1-C2-C4-O5 -62°; C2-C4-O5-C6 176°; C4-O5-C6-O7 2°; O5-C6-C8-N9 87°; C6-C8-N9-H21 -178°; hydrogen bond O10-H···O7 2.19 Å	0.27
3	C1-C2-C4-O5 63°; C2-C4-O5-C6 177°; C4-O5-C6-O7 3°; O5-C6-C8-N9 87°; C6-C8-N9-H21 -178°; hydrogen bond O10-H···O7 2.19 Å	0.57
4	C1-C2-C4-O5 180°; C2-C4-O5-C6 81°; C4-O5-C6-O7 2°; O5-C6-C8-N9 69°; C6-C8-N9-H21 -69°; hydrogen bond O10-H···O7 2.17 Å	1.79
5	C1-C2-C4-O5 61°; C2-C4-O5-C6 177°; C4-O5-C6-O7 1°; O5-C6-C8-N9 69°; C6-C8-N9-H21 176°; hydrogen bond O10-H···O7 2.19 Å	2.06

CC(C)COC(=O)[C@@H](N)S:

conformer	shape	ΔE (kcal/mol)
1	C1-C2-C4-O5 -176°; C2-C4-O5-C6 -177°; C4-O5-C6-O7 -4°; O5-C6-C8-N9 142°; C6-C8-N9-H21 46°	0.00
2	C1-C2-C4-O5 62°; C2-C4-O5-C6 -174°; C4-O5-C6-O7 -3°; O5-C6-C8-N9 158°; C6-C8-N9-H21 166°	1.10
3	C1-C2-C4-O5 -178°; C2-C4-O5-C6 85°; C4-O5-C6-O7 -2°; O5-C6-C8-N9 157°; C6-C8-N9-H21 44°	1.16
4	C1-C2-C4-O5 180°; C2-C4-O5-C6 -81°; C4-O5-C6-O7 -5°; O5-C6-C8-N9 144°; C6-C8-N9-H21 47°	1.61
5	C1-C2-C4-O5 -65°; C2-C4-O5-C6 103°; C4-O5-C6-O7 1°; O5-C6-C8-N9 -50°; C6-C8-N9-H21 58°	1.64

C[C@@H](N)C(=O)OCBr:

conformer	shape	ΔE (kcal/mol)
1	C1-C2-N3-H13 -180°; C1-C2-C4-O5 -104°; C2-C4-O6-C7 -174°; C4-O6-C7-Br8 83°	0.00
2	C1-C2-N3-H13 179°; C1-C2-C4-O5 -25°; C2-C4-O6-C7 170°; C4-O6-C7-Br8 -85°	0.82
3	C1-C2-N3-H13 -59°; C1-C2-C4-O5 4°; C2-C4-O6-C7 177°; C4-O6-C7-Br8 -86°	2.23
4	C1-C2-N3-H13 -180°; C1-C2-C4-O5 -110°; C2-C4-O6-C7 -178°; C4-O6-C7-Br8 174°	2.27
5	C1-C2-N3-H13 74°; C1-C2-C4-O5 -93°; C2-C4-O6-C7 -176°; C4-O6-C7-Br8 178°	3.41

C[C@@H](N)C(=O)OCC1CC1:

conformer	shape	ΔE (kcal/mol)
1	C1-C2-N3-H15 67°; C1-C2-C4-O5 -101°; C2-C4-O6-C7 -175°; C4-O6-C7-C8 94°; O6-C7-C8-C9 -155°	0.00
2	C1-C2-N3-H15 -177°; C1-C2-C4-O5 -102°; C2-C4-O6-C7 -179°; C4-O6-C7-C8 -96°; O6-C7-C8-C9 83°	0.19